Vibrations of COc1ncc([Si](C)(C)CC(F)(F)F)[nH]1, C8H13F3N2OSi, computed (isolated molecules, harmonic)

Harmonic vibrations (cm^-1): 30, 40, 51, 72, 94, 110, 119, 157, 161, 178, 182, 189, 192, 234, 244, 304, 334, 356, 364, 417, 526, 527, 539, 548, 643, 654, 667, 703, 716, 721, 737, 757, 776, 817, 847, 856, 862, 871, 979, 1027, 1053, 1088, 1137, 1168, 1190, 1201, 1233, 1245, 1271, 1284, 1294, 1300, 1320, 1356, 1457, 1459, 1463, 1465, 1468, 1474, 1485, 1494, 1512, 1548, 1624, 3033, 3033, 3060, 3060, 3116, 3117, 3118, 3121, 3121, 3140, 3176, 3250, 3673
Zero-point energy: 557.5 kJ/mol
Entropy at 298.15 K (vibrations below 60 cm^-1 counted as 60): 556.5 J/(mol K)
Rotational constants (GHz): 0.796, 0.317, 0.256